Bond strengths of C#Cc1cc(C(C)C)cc(C(=O)O)n1 (computed, isolated molecules, 298.15 K, machine-learned potential, ±0.6 kcal/mol):

bond: radicals formed, bond dissociation enthalpy (kcal/mol)
C-C: C#Cc1cc([CH]C)cc(C(=O)O)n1 + methyl radical ([CH3]), 77.4
C-H: C#Cc1cc([C](C)C)cc(C(=O)O)n1 + hydrogen atom ([H]), 86.4
C-H: C#Cc1cc(C([CH2])C)cc(C(=O)O)n1 + hydrogen atom ([H]), 102.0
C-C: C#Cc1c[c]cc(C(=O)O)n1 + isopropyl radical (C[CH]C), 102.8
C-C: C#Cc1cc(C(C)C)c[c]n1 + O=[C]O, 103.0
O-H: C#Cc1cc(C(C)C)cc(C([O])=O)n1 + hydrogen atom ([H]), 113.2
C-O: C#Cc1cc(C(C)C)cc([C]=O)n1 + hydroxyl radical ([OH]), 113.3
C-H: C#Cc1[c]c(C(C)C)cc(C(=O)O)n1 + hydrogen atom ([H]), 114.3
C-H: C#Cc1cc(C(C)C)[c]c(C(=O)O)n1 + hydrogen atom ([H]), 115.5
C-H: [C]#Cc1cc(C(C)C)cc(C(=O)O)n1 + hydrogen atom ([H]), 133.9
C-C: [C]#C + CC(C)c1c[c]nc(C(=O)O)c1, 134.6